Computed geometry (isolated molecules, Å, at the energy minimum)

28
C12H15N
H 2.0105 -1.2287 -1.0080
C -1.8498 -0.5305 2.7610
H -0.9908 0.7135 1.2346
H 1.5766 -0.3852 0.5037
C -2.1741 -1.8283 3.1459
H -1.0298 -3.4781 0.4159
C 1.2662 -0.5985 -0.5192
C -0.2172 -1.1141 -0.6227
H 3.1839 1.2827 -0.6761
C -0.4982 0.1712 -1.3785
H -2.1305 -3.8994 2.5851
H -0.0027 2.2088 -3.1655
C 0.6941 2.6628 -2.4638
C 0.7845 0.5867 -1.3181
H 0.1195 3.2299 -1.7204
H 1.3389 3.3504 -3.0075
H 3.2558 2.7329 -1.6807
N 1.5009 1.6283 -1.8546
H 2.2680 2.7274 -0.2070
C -1.8771 -2.8884 2.2979
C 2.6063 2.1213 -1.0571
H -1.3988 0.5614 -1.8289
H -0.2799 -2.0144 -1.2380
C -1.2329 -0.2971 1.5379
C -1.2576 -2.6497 1.0751
H -2.0830 0.2999 3.4132
H -2.6579 -2.0098 4.0953
C -0.9248 -1.3548 0.6805
SMILES: CN(C)C1=C[C@H](c2ccccc2)C1